Calculated conformers (gas phase, atoms numbered as in the SMILES, hydrogens last, ±0.4 kJ/mol):

O=C(O)[C@H]1O[C@H]1C1CC1

conformer	shape	ΔE (kJ/mol)
1	O1-C2-O3-H10 -1°; O1-C2-C4-O5 -17°; O5-C6-C7-C8 -171°	0.0
2	O1-C2-O3-H10 0°; O1-C2-C4-O5 3°; O5-C6-C7-C8 -58°	3.3
3	O1-C2-O3-H10 180°; O1-C2-C4-O5 -179°; O5-C6-C7-C8 -11°; hydrogen bond O3-H···O5 2.05 Å	3.6
4	O1-C2-O3-H10 -179°; O1-C2-C4-O5 177°; O5-C6-C7-C8 169°; hydrogen bond O3-H···O5 2.01 Å	4.9
5	O1-C2-O3-H10 1°; O1-C2-C4-O5 -168°; O5-C6-C7-C8 9°	5.2

O=C(O)[C@H]1O[C@@H]1C1CC1

conformer	shape	ΔE (kJ/mol)
1	O1-C2-O3-H10 -175°; O1-C2-C4-O5 174°; O5-C6-C7-C8 48°; hydrogen bond O3-H···O5 2.01 Å	0.0
2	O1-C2-O3-H10 -1°; O1-C2-C4-O5 -27°; O5-C6-C7-C8 47°	1.7
3	O1-C2-O3-H10 -176°; O1-C2-C4-O5 175°; O5-C6-C7-C8 -56°; hydrogen bond O3-H···O5 2.01 Å	3.9
4	O1-C2-O3-H10 -1°; O1-C2-C4-O5 -28°; O5-C6-C7-C8 170°	4.2